Isomers of C11H14N6O3S, calculated (gas phase, 298.15 K, machine-learned potential, ±4 kJ/mol):

isomer	relative enthalpy (kJ/mol)
N#Cc1cncnc1NS(=O)(=O)[C@H]1CNCC[C@@H]1C(N)=O	0.0
N#Cc1nncc2c1N[C@H](C[C@H]1OCC[C@@H]1S(N)(=O)=O)N2	155.0
Cc1cc(NO/C=N/O[C@H](NO)c2ncncn2)c(C)s1	529.2